Computed enthalpies of isomers (isolated molecules, 298.15 K):

C10H14BN3O3 (±3 kJ/mol):

isomer	enthalpy above the lowest of these (kJ/mol)
CC(=O)N[C@]1(B(O)O)CCCc2ncncc21	0.0
C[C@H](c1cnco1)c1ccn(B(O)O)c1CN	32.7
CC(=O)N[C@H]1N[C@H]1B(O)OCc1cccnc1	191.0
NCc1cc(OCCB(O)O)c2cn[nH]c2c1	134.0

C11H12O2 (±1 kJ/mol):

isomer	enthalpy above the lowest of these (kJ/mol)
CC(=O)C/C=C\Oc1ccccc1	0.0
CC(=O)C/C=C/Oc1ccccc1	6.0

C12H13F4N3O2S2 (±1.4 kJ/mol):

isomer	enthalpy above the lowest of these (kJ/mol)
C=CS[C@](F)(Sc1nncn1C(=O)O)[C@@H]1CC[C@H](C(F)(F)F)C1	1.0
C=CS[C@](F)(Sc1nncn1C(=O)O)[C@H]1CC[C@@H](C(F)(F)F)C1	0.0
C=CS[C@](F)(Sc1nncn1C(=O)O)[C@H]1CC[C@H](C(F)(F)F)C1	2.1
C=CS[C@](F)(Sc1nncn1C(=O)O)[C@@H]1CC[C@@H](C(F)(F)F)C1	0.7

C11H20 (±2 kJ/mol):

isomer	enthalpy above the lowest of these (kJ/mol)
C=C[C@H]1CCC[C@@H]1C(C)(C)C	0.0
CC(C)(C)[C@]12CCC[C@H]1CC2	0.4